**Enthalpies of homolysis, computed (gas phase, 298.15 K, some bonds left out, machine-learned potential, ±0.5 kcal/mol)**

**C#CC1CCCC1N**

bond	radicals formed	enthalpy of homolysis (kcal/mol)
C-H	C#C[C]1CCCC1N + [H]	85.6
C-N	C#CC1[CH]CCC1 + [NH2]	85.9
C-H	C#CC1CCC[C]1N + [H]	91.7
C-H	C#CC1C[CH]CC1N + [H]	96.7
C-H	C#CC1CC[CH]C1N + [H]	97.4
C-H	C#CC1[CH]CCC1N + [H]	97.7
N-H	C#CC1CCCC1[NH] + [H]	100.8
C-C	[C]#C + NC1[CH]CCC1	123.5
C-H	[C]#CC1CCCC1N + [H]	132.9

**CCOC(=N)COC(C)=O**

bond	radicals formed	enthalpy of homolysis (kcal/mol)
C-O	[CH2]C + CC(=O)OCC(=N)[O]	81.1
C-O	[CH2]C(=N)OCC + CC([O])=O	81.5
C-C	[CH3] + [CH2]OC(=N)COC(C)=O	90.4
C-H	CCOC(=N)[CH]OC(C)=O + [H]	91.7
C-C	CCO[C]=N + [CH2]OC(C)=O	92.4
C-C	CCOC(=N)CO[C]=O + [CH3]	95.3
C-H	C[CH]OC(=N)COC(C)=O + [H]	98.0
C-H	[CH2]C(=O)OCC(=N)OCC + [H]	98.7
C-O	CCOC(=N)C[O] + C[C]=O	98.9
C-O	CC[O] + CC(=O)OC[C]=N	99.1
N-H	CCOC(=[N])COC(C)=O + [H]	100.5
C-H	[CH2]COC(=N)COC(C)=O + [H]	102.7

**CC#CC(O)(C#N)CCC**

bond	radicals formed	enthalpy of homolysis (kcal/mol)
C-C	CC#C[C](O)C#N + [CH2]CC	70.2
C-O	CC#C[C](C#N)CCC + [OH]	74.7
C-C	[CH2]CC(O)(C#N)C#CC + [CH3]	90.3
C-H	[CH2]C#CC(O)(C#N)CCC + [H]	92.1
C-C	[CH2]C(O)(C#N)C#CC + [CH2]C	92.9
C-H	CC#CC(O)(C#N)C[CH]C + [H]	99.1
C-C	CC#C[C](O)CCC + [C]#N	99.6
C-H	[CH2]CCC(O)(C#N)C#CC + [H]	101.7
C-H	CC#CC(O)(C#N)[CH]CC + [H]	101.9
C-C	[C]#CC + CCC[C](O)C#N	107.3
O-H	CC#CC([O])(C#N)CCC + [H]	109.4
C-C	[CH3] + [C]#CC(O)(C#N)CCC	127.6

**OCN1C=CNC=C1**

bond	radicals formed	enthalpy of homolysis (kcal/mol)
C-N	[CH2]O + C1=CNC=C[N]1	49.1
N-H	OCN1C=C[N]C=C1 + [H]	63.4
C-O	[OH] + [CH2]N1C=CNC=C1	88.2
C-H	O[CH]N1C=CNC=C1 + [H]	93.1
C-H	OCN1[C]=CNC=C1 + [H]	95.8
C-H	OCN1C=[C]NC=C1 + [H]	100.1

**N#Cc1ccc2c(F)c[nH]c2c1**

bond	radicals formed	enthalpy of homolysis (kcal/mol)
N-H	N#Cc1ccc2c(c1)[N]C=C2F + [H]	89.6
C-H	N#Cc1c[c]c2c(F)c[nH]c2c1 + [H]	114.6
C-H	N#Cc1[c]cc2c(F)c[nH]c2c1 + [H]	115.1
C-H	N#Cc1[c]c2[nH]cc(F)c2cc1 + [H]	115.5
C-F	N#Cc1ccc2[c]c[nH]c2c1 + [F]	127.2
C-C	[C]#N + Fc1c[nH]c2c[c]ccc12	134.7

**C=CCNC(=O)C(CNC(C)=O)OC(C)=O**

bond	radicals formed	enthalpy of homolysis (kcal/mol)
C-H	C=C[CH]NC(=O)C(CNC(C)=O)OC(C)=O + [H]	76.8
C-C	C=CCNC(=O)[CH]OC(C)=O + [CH2]NC(C)=O	79.3
C-N	[CH2]C=C + CC(=O)NCC(OC(C)=O)C([NH])=O	82.2
C-O	C=CCNC(=O)[CH]CNC(C)=O + CC([O])=O	84.2
C-C	C=CCNC(=O)C(CN[C]=O)OC(C)=O + [CH3]	87.6
C-C	C=CCN[C]=O + CC(=O)NC[CH]OC(C)=O	88.4
C-H	C=CCNC(=O)C([CH]NC(C)=O)OC(C)=O + [H]	91.5
C-C	[CH]=C + [CH2]NC(=O)C(CNC(C)=O)OC(C)=O	91.8
C-H	C=CCNC(=O)[C](CNC(C)=O)OC(C)=O + [H]	92.4
C-C	C=CCNC(=O)C(CNC(C)=O)O[C]=O + [CH3]	95.5
C-N	C=CCNC(=O)C(C[NH])OC(C)=O + C[C]=O	97.3
C-O	C=CCNC(=O)C([O])CNC(C)=O + C[C]=O	98.2
C-H	[CH2]C(=O)OC(CNC(C)=O)C(=O)NCC=C + [H]	98.3
C-H	[CH2]C(=O)NCC(OC(C)=O)C(=O)NCC=C + [H]	98.5
C-N	[CH2]C(OC(C)=O)C(=O)NCC=C + CC([NH])=O	98.8
C-N	C=CC[NH] + CC(=O)NCC([C]=O)OC(C)=O	100.1
N-H	C=CC[N]C(=O)C(CNC(C)=O)OC(C)=O + [H]	108.7
C-H	C=[C]CNC(=O)C(CNC(C)=O)OC(C)=O + [H]	109.3
N-H	C=CCNC(=O)C(C[N]C(C)=O)OC(C)=O + [H]	110.8
C-H	[CH]=CCNC(=O)C(CNC(C)=O)OC(C)=O + [H]	111.1

**CS(=O)CCCCl**

bond	radicals formed	enthalpy of homolysis (kcal/mol)
C-S	[CH3] + O=[S]CCCCl	54.6
C-S	C[S]=O + [CH2]CCCl	55.0
C-Cl	[CH2]CCS(C)=O + [Cl]	85.4
C-C	[CH2]CS(C)=O + [CH2]Cl	87.7
C-C	[CH2]S(C)=O + [CH2]CCl	90.0
C-H	CS(=O)C[CH]CCl + [H]	97.5
C-H	CS(=O)CC[CH]Cl + [H]	97.8
C-H	CS(=O)[CH]CCCl + [H]	98.8
C-H	[CH2]S(=O)CCCCl + [H]	101.3

**C=CCOC(=O)NCOC(C)=O**

bond	radicals formed	enthalpy of homolysis (kcal/mol)
C-O	[CH2]C=C + CC(=O)OCNC([O])=O	74.5
C-H	C=C[CH]OC(=O)NCOC(C)=O + [H]	82.9
C-O	[CH2]NC(=O)OCC=C + CC([O])=O	86.8
C-C	C=CCOC(=O)NCO[C]=O + [CH3]	94.9
C-H	[CH2]C(=O)OCNC(=O)OCC=C + [H]	98.5
C-C	[CH]=C + [CH2]OC(=O)NCOC(C)=O	99.4
C-H	C=CCOC(=O)N[CH]OC(C)=O + [H]	99.6
C-N	C=CCOC([NH])=O + [CH2]OC(C)=O	99.9
C-O	C=CC[O] + CC(=O)OCN[C]=O	100.3
C-O	C=CCOC(=O)NC[O] + C[C]=O	101.0
C-N	C=CCO[C]=O + CC(=O)OC[NH]	103.9
C-H	C=[C]COC(=O)NCOC(C)=O + [H]	109.6
N-H	C=CCOC(=O)[N]COC(C)=O + [H]	111.7
C-H	[CH]=CCOC(=O)NCOC(C)=O + [H]	112.0